Conformers, calculated (isolated molecules, atoms numbered as in the SMILES, hydrogens last, ±0.1 kcal/mol)

COC/C=C\[C@@H](O)c1ccc(C#N)cc1

{"conformer": "1", "shape": "C1-O2-C3-C4 -73°; O2-C3-C4-C5 -36°; C4-C5-C6-O7 -33°; C5-C6-O7-H24 66°; C5-C6-C8-C9 -150°; hydrogen bond O7-H···O2 1.82 Å", "energy_above_the_lowest_kcal_per_mol": 0.00}
{"conformer": "2", "shape": "C1-O2-C3-C4 -177°; O2-C3-C4-C5 -58°; C4-C5-C6-O7 -11°; C5-C6-O7-H24 57°; C5-C6-C8-C9 -55°; hydrogen bond O7-H···O2 1.86 Å", "energy_above_the_lowest_kcal_per_mol": 0.16}
{"conformer": "3", "shape": "C1-O2-C3-C4 176°; O2-C3-C4-C5 80°; C4-C5-C6-O7 126°; C5-C6-O7-H24 -52°; C5-C6-C8-C9 65°", "energy_above_the_lowest_kcal_per_mol": 0.49}
{"conformer": "4", "shape": "C1-O2-C3-C4 179°; O2-C3-C4-C5 7°; C4-C5-C6-O7 134°; C5-C6-O7-H24 -60°; C5-C6-C8-C9 74°", "energy_above_the_lowest_kcal_per_mol": 1.00}
{"conformer": "5", "shape": "C1-O2-C3-C4 -71°; O2-C3-C4-C5 126°; C4-C5-C6-O7 115°; C5-C6-O7-H24 -48°; C5-C6-C8-C9 78°", "energy_above_the_lowest_kcal_per_mol": 1.45}

CC(=O)C/C(=C\C(C)(C)C)C1CC1

{"conformer": "1", "shape": "C1-C2-C4-C5 -175°; C2-C4-C5-C6 100°; C5-C6-C7-C8 -52°; C4-C5-C11-C12 -151°", "energy_above_the_lowest_kcal_per_mol": 0.00}
{"conformer": "2", "shape": "C1-C2-C4-C5 169°; C2-C4-C5-C6 97°; C5-C6-C7-C8 -168°; C4-C5-C11-C12 153°", "energy_above_the_lowest_kcal_per_mol": 0.12}
{"conformer": "3", "shape": "C1-C2-C4-C5 64°; C2-C4-C5-C6 -123°; C5-C6-C7-C8 63°; C4-C5-C11-C12 151°", "energy_above_the_lowest_kcal_per_mol": 0.13}
{"conformer": "4", "shape": "C1-C2-C4-C5 50°; C2-C4-C5-C6 69°; C5-C6-C7-C8 36°; C4-C5-C11-C12 89°", "energy_above_the_lowest_kcal_per_mol": 1.03}
{"conformer": "5", "shape": "C1-C2-C4-C5 -35°; C2-C4-C5-C6 -94°; C5-C6-C7-C8 50°; C4-C5-C11-C12 145°", "energy_above_the_lowest_kcal_per_mol": 1.39}

CC(=O)NN1CC[C@@H](c2ccccc2)CC1=O

{"conformer": "1", "shape": "C1-C2-N4-N5 163°; C2-N4-N5-C6 86°; C7-C8-C9-C10 59°", "energy_above_the_lowest_kcal_per_mol": 0.00}
{"conformer": "2", "shape": "C1-C2-N4-N5 -166°; C2-N4-N5-C6 -81°; C7-C8-C9-C10 57°", "energy_above_the_lowest_kcal_per_mol": 0.20}
{"conformer": "3", "shape": "C1-C2-N4-N5 20°; C2-N4-N5-C6 -119°; C7-C8-C9-C10 61°", "energy_above_the_lowest_kcal_per_mol": 2.13}
{"conformer": "4", "shape": "C1-C2-N4-N5 -20°; C2-N4-N5-C6 109°; C7-C8-C9-C10 59°", "energy_above_the_lowest_kcal_per_mol": 2.46}
{"conformer": "5", "shape": "C1-C2-N4-N5 166°; C2-N4-N5-C6 79°; C7-C8-C9-C10 62°", "energy_above_the_lowest_kcal_per_mol": 3.55}

NC/C=C/[C@@H](C=O)c1cccs1

{"conformer": "1", "shape": "H13-N1-C2-C3 176°; N1-C2-C3-C4 122°; C3-C4-C5-C6 123°; C4-C5-C6-O7 9°; C4-C5-C8-C9 -78°", "energy_above_the_lowest_kcal_per_mol": 0.00}
{"conformer": "2", "shape": "H13-N1-C2-C3 -59°; N1-C2-C3-C4 0°; C3-C4-C5-C6 122°; C4-C5-C6-O7 3°; C4-C5-C8-C9 125°", "energy_above_the_lowest_kcal_per_mol": 0.15}
{"conformer": "3", "shape": "H13-N1-C2-C3 -67°; N1-C2-C3-C4 122°; C3-C4-C5-C6 -143°; C4-C5-C6-O7 -5°; C4-C5-C8-C9 113°", "energy_above_the_lowest_kcal_per_mol": 0.16}
{"conformer": "4", "shape": "H13-N1-C2-C3 64°; N1-C2-C3-C4 116°; C3-C4-C5-C6 122°; C4-C5-C6-O7 6°; C4-C5-C8-C9 -78°", "energy_above_the_lowest_kcal_per_mol": 0.24}
{"conformer": "5", "shape": "H13-N1-C2-C3 65°; N1-C2-C3-C4 7°; C3-C4-C5-C6 124°; C4-C5-C6-O7 2°; C4-C5-C8-C9 -54°", "energy_above_the_lowest_kcal_per_mol": 0.52}